## Conformers (calculated, gas phase, atoms numbered as in the SMILES, hydrogens last, machine-learned potential, ±0.004 eV)

### COCCCCBr

conformer	shape	relative energy (eV)
1	C1-O2-C3-C4 179°; O2-C3-C4-C5 54°; C3-C4-C5-C6 54°; C4-C5-C6-Br7 60°	0.000
2	C1-O2-C3-C4 -179°; O2-C3-C4-C5 61°; C3-C4-C5-C6 -180°; C4-C5-C6-Br7 -66°	0.008
3	C1-O2-C3-C4 180°; O2-C3-C4-C5 -63°; C3-C4-C5-C6 -176°; C4-C5-C6-Br7 -66°	0.035
4	C1-O2-C3-C4 -179°; O2-C3-C4-C5 -68°; C3-C4-C5-C6 75°; C4-C5-C6-Br7 178°	0.043
5	C1-O2-C3-C4 178°; O2-C3-C4-C5 54°; C3-C4-C5-C6 58°; C4-C5-C6-Br7 174°	0.050

### CCC(=O)c1cccc(N)c1

conformer	shape	relative energy (eV)
1	C1-C2-C3-O4 0°; C2-C3-C5-C6 2°; C8-C9-N10-H20 159°	0.000
2	C1-C2-C3-O4 -1°; C2-C3-C5-C6 -177°; C8-C9-N10-H20 -156°	0.027
3	C1-C2-C3-O4 -99°; C2-C3-C5-C6 4°; C8-C9-N10-H20 28°	0.046
4	C1-C2-C3-O4 -99°; C2-C3-C5-C6 6°; C8-C9-N10-H20 -160°	0.047
5	C1-C2-C3-O4 -102°; C2-C3-C5-C6 -170°; C8-C9-N10-H20 -156°	0.074

### CC(=O)C/C(=C/Cc1ccccc1)C1CC1

conformer	shape	relative energy (eV)
1	C1-C2-C4-C5 172°; C2-C4-C5-C6 107°; C5-C6-C7-C8 109°; C6-C7-C8-C9 -45°; C4-C5-C14-C15 -129°	0.000
2	C1-C2-C4-C5 -170°; C2-C4-C5-C6 -93°; C5-C6-C7-C8 -111°; C6-C7-C8-C9 28°; C4-C5-C14-C15 -131°	0.003
3	C1-C2-C4-C5 175°; C2-C4-C5-C6 100°; C5-C6-C7-C8 113°; C6-C7-C8-C9 144°; C4-C5-C14-C15 21°	0.013
4	C1-C2-C4-C5 50°; C2-C4-C5-C6 -121°; C5-C6-C7-C8 -116°; C6-C7-C8-C9 -107°; C4-C5-C14-C15 107°	0.039